**Calculated conformers of Nc1ccc([C@@H]2C(=O)OC[C@H]2O)cc1 (gas phase, atoms numbered as in the SMILES, hydrogens last, machine-learned potential, ±0.004 eV)**

conformer	shape	relative energy (eV)
1	H15-N1-C2-C3 157°; C4-C5-C6-C7 -144°; C10-C11-O12-H23 -175°	0.000
2	H15-N1-C2-C3 -26°; C4-C5-C6-C7 15°; C10-C11-O12-H23 52°	0.046
3	H15-N1-C2-C3 157°; C4-C5-C6-C7 26°; C10-C11-O12-H23 171°	0.055
4	H15-N1-C2-C3 156°; C4-C5-C6-C7 -155°; C10-C11-O12-H23 -103°	0.059
5	H15-N1-C2-C3 -27°; C4-C5-C6-C7 132°; C10-C11-O12-H23 71°	0.099